Computed tautomers (gas phase, 298.15 K, ±0.013 to 0.03 eV):

tautomer A: tautomer B, ΔH (A to B) (eV), ΔG (A to B) (eV), B at equilibrium (%)
C=C(O)C1CCN(C=O)CC1: CC(=O)C1CCN(C=O)CC1, -0.456, -0.495, >99
CC(O)=C1CCN(C=O)CC1: CC(=O)C1CCN(C=O)CC1, -0.450, -0.457, >99
S=C1CN=CO1: Sc1cnco1, -0.139, -0.155, >99
COCC1CC(O)=NC1=O: COCC1CC(=O)NC1=O, -0.693, -0.696, >99
COCC1=C(O)NC(=O)C1: COCC1CC(=O)NC1=O, -0.931, -0.908, >99
COCC1CC(=O)N=C1O: COCC1CC(=O)NC1=O, -0.736, -0.738, >99
COCC1C=C(O)N=C1O: COCC1CC(=O)NC1=O, -1.448, -1.468, >99
C=C(O)Nc1cccnc1CN: CC(=O)Nc1cccnc1CN, -1.080, -1.113, >99
CC(O)=Nc1cccnc1CN: CC(=O)Nc1cccnc1CN, -0.425, -0.477, >99
C=C(O)N=C1CCC(NC(=C)O)=N1: CC(=O)Nc1ccc(NC(C)=O)[nH]1, -1.770, -1.830, >99
C=C(O)N=C1CCC(NC(C)=O)=N1: CC(=O)Nc1ccc(NC(C)=O)[nH]1, -0.861, -0.889, >99
C=C(O)Nc1ccc(NC(=C)O)[nH]1: CC(=O)Nc1ccc(NC(C)=O)[nH]1, -2.176, -2.211, >99
CC(O)=NC1=CCC(N=C(C)O)=N1: CC(=O)Nc1ccc(NC(C)=O)[nH]1, -0.881, -0.931, >99
N=C(O)C1CC(S)CO1: NC(=O)C1CC(S)CO1, -0.547, -0.582, >99
NC(O)=C1CC(S)CO1: NC(=O)C1CC(S)CO1, -1.093, -1.082, >99
CP(C)NC(=O)N=CO: CP(C)NC(=O)NC=O, -0.367, -0.378, >99
CP(C)N=C(O)NC=O: CP(C)NC(=O)NC=O, -0.660, -0.655, >99
CP(C)NC(O)=NC=O: CP(C)NC(=O)NC=O, -0.486, -0.502, >99
CP(C)N=C(O)N=CO: CP(C)NC(=O)NC=O, -0.943, -0.954, >99
CC(C)(C)c1ccc2c(n1)CC(=O)C=C2: CC(C)(C)c1ccc2ccc(O)cc2n1, -0.382, -0.351, >99
CC(C)(C)c1ccc2ccc(=O)cc-2[nH]1: CC(C)(C)c1ccc2ccc(O)cc2n1, -0.598, -0.588, >99
C=C(O)Oc1ccc2ccc(Br)cc2n1: CC(=O)Oc1ccc2ccc(Br)cc2n1, -0.854, -0.901, >99
CCC1CCC(O)C(=S)C1: CCC1CCC(=O)C(S)C1, -0.326, -0.351, >99
CCC1C=C(S)C(O)CC1: CCC1CCC(=O)C(S)C1, -0.497, -0.505, >99
CCC1CC=C(O)C(S)C1: CCC1CCC(=O)C(S)C1, -0.384, -0.395, >99
CCC1CCC(O)=C(S)C1: CCC1CCC(=O)C(S)C1, -0.182, -0.192, >99
C=C(O)C=C(O)F: CC(=O)CC(=O)F, -1.118, -1.182, >99
CC(=O)C=C(O)F: CC(=O)CC(=O)F, -0.222, -0.276, >99
CC(O)=CC(=O)F: CC(=O)CC(=O)F, 0.156, 0.089, 3
C=C(O)CC(=O)F: CC(=O)CC(=O)F, -0.453, -0.499, >99
CC(=O)CC=C(O)CC(O)Oc1ccccc1: CC(=O)CCC(=O)CC(O)Oc1ccccc1, -0.338, -0.357, >99
CC(O)=CCC(O)=CC(O)Oc1ccccc1: CC(=O)CCC(=O)CC(O)Oc1ccccc1, -0.927, -0.941, >99
C=C(O)CCC(=O)CC(O)Oc1ccccc1: CC(=O)CCC(=O)CC(O)Oc1ccccc1, -0.490, -0.515, >99
CC(O)=CCC(=O)CC(O)Oc1ccccc1: CC(=O)CCC(=O)CC(O)Oc1ccccc1, -0.602, -0.620, >99